# Proton affinity by substituent (calculated, gas phase, 298.15 K, from a machine-learned potential, ±2 kJ/mol)

{"substituent": "benzyl", "molecule": "CC(=O)Nc1ccc(Cc2ccccc2)cn1", "product": "CC(=O)Nc1ccc(Cc2ccccc2)c[nH+]1", "proton_affinity_kj_per_mol": 979}
{"substituent": "methoxycarbonyl", "molecule": "COC(=O)c1ccc(NC(C)=O)nc1", "product": "COC(=O)c1ccc(NC(C)=O)[nH+]c1", "proton_affinity_kj_per_mol": 950}
{"substituent": "tert-butyl", "molecule": "CC(=O)Nc1ccc(C(C)(C)C)cn1", "product": "CC(=O)Nc1ccc(C(C)(C)C)c[nH+]1", "proton_affinity_kj_per_mol": 981}
{"substituent": "phenyl", "molecule": "CC(=O)Nc1ccc(-c2ccccc2)cn1", "product": "CC(=O)Nc1ccc(-c2ccccc2)c[nH+]1", "proton_affinity_kj_per_mol": 971}
{"substituent": "methylsulfonyl", "molecule": "CC(=O)Nc1ccc(S(C)(=O)=O)cn1", "product": "CC(=O)Nc1ccc(S(C)(=O)=O)c[nH+]1", "proton_affinity_kj_per_mol": 927}
{"substituent": "methylthio", "molecule": "CSc1ccc(NC(C)=O)nc1", "product": "CSc1ccc(NC(C)=O)[nH+]c1", "proton_affinity_kj_per_mol": 964}
{"substituent": "acetoxy", "molecule": "CC(=O)Nc1ccc(OC(C)=O)cn1", "product": "CC(=O)Nc1ccc(OC(C)=O)c[nH+]1", "proton_affinity_kj_per_mol": 961}
{"substituent": "ethyl", "molecule": "CCc1ccc(NC(C)=O)nc1", "product": "CCc1ccc(NC(C)=O)[nH+]c1", "proton_affinity_kj_per_mol": 973}
{"substituent": "aminomethyl", "molecule": "CC(=O)Nc1ccc(CN)cn1", "product": "CC(=O)Nc1ccc(CN)c[nH+]1", "proton_affinity_kj_per_mol": 980}
{"substituent": "vinyl", "molecule": "C=Cc1ccc(NC(C)=O)nc1", "product": "C=Cc1ccc(NC(C)=O)[nH+]c1", "proton_affinity_kj_per_mol": 965}
{"substituent": "carboxy", "molecule": "CC(=O)Nc1ccc(C(=O)O)cn1", "product": "CC(=O)Nc1ccc(C(=O)O)c[nH+]1", "proton_affinity_kj_per_mol": 941}
{"substituent": "dimethylamino", "molecule": "CC(=O)Nc1ccc(N(C)C)cn1", "product": "CC(=O)Nc1ccc(N(C)C)c[nH+]1", "proton_affinity_kj_per_mol": 994}
{"substituent": "hydroxymethyl", "molecule": "CC(=O)Nc1ccc(CO)cn1", "product": "CC(=O)Nc1ccc(CO)c[nH+]1", "proton_affinity_kj_per_mol": 975}
{"substituent": "methoxy", "molecule": "COc1ccc(NC(C)=O)nc1", "product": "COc1ccc(NC(C)=O)[nH+]c1", "proton_affinity_kj_per_mol": 971}
{"substituent": "cyclopropyl", "molecule": "CC(=O)Nc1ccc(C2CC2)cn1", "product": "CC(=O)Nc1ccc(C2CC2)c[nH+]1", "proton_affinity_kj_per_mol": 973}
{"substituent": "carbamoyl", "molecule": "CC(=O)Nc1ccc(C(N)=O)cn1", "product": "CC(=O)Nc1ccc(C(N)=O)c[nH+]1", "proton_affinity_kj_per_mol": 947}
{"substituent": "acetyl", "molecule": "CC(=O)Nc1ccc(C(C)=O)cn1", "product": "CC(=O)Nc1ccc(C(C)=O)c[nH+]1", "proton_affinity_kj_per_mol": 945}
{"substituent": "cyano", "molecule": "CC(=O)Nc1ccc(C#N)cn1", "product": "CC(=O)Nc1ccc(C#N)c[nH+]1", "proton_affinity_kj_per_mol": 909}
{"substituent": "amino", "molecule": "CC(=O)Nc1ccc(N)cn1", "product": "CC(=O)Nc1ccc(N)c[nH+]1", "proton_affinity_kj_per_mol": 977}
{"substituent": "trifluoromethyl", "molecule": "CC(=O)Nc1ccc(C(F)(F)F)cn1", "product": "CC(=O)Nc1ccc(C(F)(F)F)c[nH+]1", "proton_affinity_kj_per_mol": 926}
{"substituent": "hydroxy", "molecule": "CC(=O)Nc1ccc(O)cn1", "product": "CC(=O)Nc1ccc(O)c[nH+]1", "proton_affinity_kj_per_mol": 957}

{"substituent": "ethyl", "molecule": "CCc1cccc(C(C)C)n1", "product": "CCc1cccc(C(C)C)[nH+]1", "proton_affinity_kj_per_mol": 972}
{"substituent": "bromo", "molecule": "CC(C)c1cccc(Br)n1", "product": "CC(C)c1cccc(Br)[nH+]1", "proton_affinity_kj_per_mol": 929}
{"substituent": "tert-butyl", "molecule": "CC(C)c1cccc(C(C)(C)C)n1", "product": "CC(C)c1cccc(C(C)(C)C)[nH+]1", "proton_affinity_kj_per_mol": 979}
{"substituent": "cyclopropyl", "molecule": "CC(C)c1cccc(C2CC2)n1", "product": "CC(C)c1cccc(C2CC2)[nH+]1", "proton_affinity_kj_per_mol": 975}
{"substituent": "chloro", "molecule": "CC(C)c1cccc(Cl)n1", "product": "CC(C)c1cccc(Cl)[nH+]1", "proton_affinity_kj_per_mol": 926}
{"substituent": "acetoxy", "molecule": "CC(=O)Oc1cccc(C(C)C)n1", "product": "CC(=O)Oc1cccc(C(C)C)[nH+]1", "proton_affinity_kj_per_mol": 961}
{"substituent": "cyano", "molecule": "CC(C)c1cccc(C#N)n1", "product": "CC(C)c1cccc(C#N)[nH+]1", "proton_affinity_kj_per_mol": 899}
{"substituent": "methylsulfonyl", "molecule": "CC(C)c1cccc(S(C)(=O)=O)n1", "product": "CC(C)c1cccc(S(C)(=O)=O)[nH+]1", "proton_affinity_kj_per_mol": 925}
{"substituent": "vinyl", "molecule": "C=Cc1cccc(C(C)C)n1", "product": "C=Cc1cccc(C(C)C)[nH+]1", "proton_affinity_kj_per_mol": 963}
{"substituent": "ethynyl", "molecule": "C#Cc1cccc(C(C)C)n1", "product": "C#Cc1cccc(C(C)C)[nH+]1", "proton_affinity_kj_per_mol": 954}
{"substituent": "trifluoromethyl", "molecule": "CC(C)c1cccc(C(F)(F)F)n1", "product": "CC(C)c1cccc(C(F)(F)F)[nH+]1", "proton_affinity_kj_per_mol": 912}
{"substituent": "acetyl", "molecule": "CC(=O)c1cccc(C(C)C)n1", "product": "CC(=O)c1cccc(C(C)C)[nH+]1", "proton_affinity_kj_per_mol": 954}
{"substituent": "dimethylamino", "molecule": "CC(C)c1cccc(N(C)C)n1", "product": "CC(C)c1cccc(N(C)C)[nH+]1", "proton_affinity_kj_per_mol": 991}
{"substituent": "benzyl", "molecule": "CC(C)c1cccc(Cc2ccccc2)n1", "product": "CC(C)c1cccc(Cc2ccccc2)[nH+]1", "proton_affinity_kj_per_mol": 991}
{"substituent": "phenyl", "molecule": "CC(C)c1cccc(-c2ccccc2)n1", "product": "CC(C)c1cccc(-c2ccccc2)[nH+]1", "proton_affinity_kj_per_mol": 976}
{"substituent": "H", "molecule": "CC(C)c1ccccn1", "product": "CC(C)c1cccc[nH+]1", "proton_affinity_kj_per_mol": 954}
{"substituent": "amino", "molecule": "CC(C)c1cccc(N)n1", "product": "CC(C)c1cccc(N)[nH+]1", "proton_affinity_kj_per_mol": 967}
{"substituent": "carbamoyl", "molecule": "CC(C)c1cccc(C(N)=O)n1", "product": "CC(C)c1cccc(C(N)=O)[nH+]1", "proton_affinity_kj_per_mol": 946}
{"substituent": "carboxy", "molecule": "CC(C)c1cccc(C(=O)O)n1", "product": "CC(C)c1cccc(C(=O)O)[nH+]1", "proton_affinity_kj_per_mol": 939}
{"substituent": "hydroxy", "molecule": "CC(C)c1cccc(O)n1", "product": "CC(C)c1cccc(O)[nH+]1", "proton_affinity_kj_per_mol": 936}
{"substituent": "formyl", "molecule": "CC(C)c1cccc(C=O)n1", "product": "CC(C)c1cccc(C=O)[nH+]1", "proton_affinity_kj_per_mol": 938}
{"substituent": "mercapto", "molecule": "CC(C)c1cccc(S)n1", "product": "CC(C)c1cccc(S)[nH+]1", "proton_affinity_kj_per_mol": 942}
{"substituent": "isopropyl", "molecule": "CC(C)c1cccc(C(C)C)n1", "product": "CC(C)c1cccc(C(C)C)[nH+]1", "proton_affinity_kj_per_mol": 974}
{"substituent": "methoxy", "molecule": "COc1cccc(C(C)C)n1", "product": "COc1cccc(C(C)C)[nH+]1", "proton_affinity_kj_per_mol": 955}
{"substituent": "aminomethyl", "molecule": "CC(C)c1cccc(CN)n1", "product": "CC(C)c1cccc(CN)[nH+]1", "proton_affinity_kj_per_mol": 997}
{"substituent": "hydroxymethyl", "molecule": "CC(C)c1cccc(CO)n1", "product": "CC(C)c1cccc(CO)[nH+]1", "proton_affinity_kj_per_mol": 972}
{"substituent": "nitro", "molecule": "CC(C)c1cccc([N+](=O)[O-])n1", "product": "CC(C)c1cccc([N+](=O)[O-])[nH+]1", "proton_affinity_kj_per_mol": 900}
{"substituent": "fluoro", "molecule": "CC(C)c1cccc(F)n1", "product": "CC(C)c1cccc(F)[nH+]1", "proton_affinity_kj_per_mol": 910}
{"substituent": "methylthio", "molecule": "CSc1cccc(C(C)C)n1", "product": "CSc1cccc(C(C)C)[nH+]1", "proton_affinity_kj_per_mol": 957}
{"substituent": "methoxycarbonyl", "molecule": "COC(=O)c1cccc(C(C)C)n1", "product": "COC(=O)c1cccc(C(C)C)[nH+]1", "proton_affinity_kj_per_mol": 967}